## Reaction energies (calculated, gas phase, 298.15 K, ±0.8 kcal/mol)

reaction,reaction enthalpy (kcal/mol),Gibbs energy of reaction (kcal/mol)
CC(C)(C)c1cscc1Cc1ccccc1 + chlorine (ClCl) → CC(C)(C)c1cscc1Cc1ccccc1Cl + hydrogen chloride (Cl),-30.5,-29.6
CC(C)(C)c1cscc1Cc1ccccc1 + chlorine (ClCl) → CC(C)(CCl)c1cscc1Cc1ccccc1 + hydrogen chloride (Cl),-29.2,-28.2
CC(C)(C)c1cscc1Cc1ccccc1 + methane (C) → isobutane (CC(C)C) + Cc1cscc1Cc1ccccc1,0.8,-2.1
CC(C)(C)c1cscc1Cc1ccccc1 + chlorine (ClCl) → CC(C)(C)c1csc(Cl)c1Cc1ccccc1 + hydrogen chloride (Cl),-26.9,-26.3
CC(C)(C)c1cscc1F + nitric acid (O[N+](=O)[O-]) → CC(C)(C)c1csc([N+](=O)[O-])c1F + water (O),-22.9,-21.6
CC(C)(C)c1cscc1F + chlorine (ClCl) → CC(C)(C)c1c(F)csc1Cl + hydrogen chloride (Cl),-21.6,-20.9
CC(C)(C)c1cscc1F + methane (C) → ethane (CC) + CC(C)c1cscc1F,4.9,3.3
CC(C)(C)c1cscc1F + chlorine (ClCl) → CC(C)(CCl)c1cscc1F + hydrogen chloride (Cl),-28.5,-27.9
CC(C)(C)c1cscc1N + methane (C) → isobutane (CC(C)C) + Cc1cscc1N,1.8,-0.4
CC(C)(C)c1cscc1N + chlorine (ClCl) → CC(C)(CCl)c1cscc1N + hydrogen chloride (Cl),-29.1,-28.4
CC(C)(C)c1cscc1N + nitric acid (O[N+](=O)[O-]) → CC(C)(C)c1c(N)csc1[N+](=O)[O-] + water (O),-18.6,-17.1
CC(C)(C)c1cscc1N + nitric acid (O[N+](=O)[O-]) → CC(C)(C)c1csc([N+](=O)[O-])c1N + water (O),-33.6,-31.6
CC(C)(C)c1cscc1S(C)(=O)=O + chlorine (ClCl) → CC(C)(CCl)c1cscc1S(C)(=O)=O + hydrogen chloride (Cl),-29.0,-28.3
CC(C)(C)c1cscc1S(C)(=O)=O + chlorine (ClCl) → CC(C)(C)c1csc(Cl)c1S(C)(=O)=O + hydrogen chloride (Cl),-20.6,-20.1
CC(C)(C)c1cscc1S(C)(=O)=O + chlorine (ClCl) → CC(C)(C)c1c(S(C)(=O)=O)csc1Cl + hydrogen chloride (Cl),-18.9,-18.2
CC(C)(C)c1cscc1S(C)(=O)=O + methane (C) → ethane (CC) + CC(C)c1cscc1S(C)(=O)=O,1.1,-1.0